Computed bond dissociation enthalpies of C=CCC(=O)c1cccc(C(C)C)c1 (gas phase, 298.15 K, from a machine-learned potential, ±0.6 kcal/mol):

bond: radicals formed; bond dissociation enthalpy (kcal/mol)
- C-C: [CH]=C + [CH2]C(=O)c1cccc(C(C)C)c1; 94.5
- C-C: [CH2]C=C + CC(C)c1cccc([C]=O)c1; 68.9
- C-C: C=CC[C]=O + CC(C)c1c[c]ccc1; 97.9
- C-C: C=CCC(=O)c1c[c]ccc1 + C[CH]C; 101.1
- C-C: C=CCC(=O)c1cccc([CH]C)c1 + [CH3]; 76.8
- C-H: [CH]=CCC(=O)c1cccc(C(C)C)c1 + [H]; 111.1
- C-H: C=[C]CC(=O)c1cccc(C(C)C)c1 + [H]; 107.7
- C-H: C=C[CH]C(=O)c1cccc(C(C)C)c1 + [H]; 80.7
- C-H: C=CCC(=O)c1[c]ccc(C(C)C)c1 + [H]; 111.9
- C-H: C=CCC(=O)c1c[c]cc(C(C)C)c1 + [H]; 112.7
- C-H: C=CCC(=O)c1cc[c]c(C(C)C)c1 + [H]; 112.2
- C-H: C=CCC(=O)c1cccc([C](C)C)c1 + [H]; 87.1
- C-H: [CH2]C(C)c1cccc(C(=O)CC=C)c1 + [H]; 101.8
- C-H: C=CCC(=O)c1[c]c(C(C)C)ccc1 + [H]; 110.9